One bond to hydrogen stretched or pressed, calculated positions (Å) and forces (eV/Å, ±0.009). Atoms in the order of the SMILES, hydrogens last

molecule	bond	relaxed length (Å)	length (Å)	force on H, away from its neighbour (eV/Å)	energy above the relaxed shape (eV)
OB(O)[C@@H]1C=C[C@@H]([C@H]2CO2)C=C1	C8–H19	1.086	1.302	-3.967	0.529
O=C(CB(O)O)OCc1ccc(Cl)cc1	C10–H22	1.082	1.298	-4.148	0.547
CN(C)C[C@](N)(O)Cl	C3–H13	1.088	1.198	-2.661	0.162
O=C(O)C/C=C/C=C\C=C\c1ccc(Cl)cc1	C4–H19	1.095	1.423	-4.265	0.954
OC[C@H]1CCC=C[C@@H]1C1CC1	C2–H13	1.095	1.314	-3.695	0.499
CC(C)(C)CBc1ccc(F)cc1	C3–H17	1.091	1.201	-2.611	0.158

**OB(O)[C@@H]1C=C[C@@H]([C@H]2CO2)C=C1**

{"atoms": ["O", "B", "O", "C", "C", "C", "C", "C", "C", "O", "C", "C", "H", "H", "H", "H", "H", "H", "H", "H", "H", "H", "H"],
 "positions": [[-2.279, 2.121, -1.191], [-2.379, 1.766, 0.114], [-3.613, 1.899, 0.675], [-1.127, 1.177, 0.921], [0.17, 1.641, 0.33], [1.002, 0.851, -0.352], [0.791, -0.625, -0.532], [2.03, -1.372, -0.093], [2.491, -2.564, -0.798], [3.144, -1.303, -0.982], [-0.405, -1.119, 0.229], [-1.241, -0.322, 0.896], [-1.384, 2.003, -1.519], [-3.635, 1.654, 1.599], [-1.199, 1.522, 1.958], [0.413, 2.692, 0.439], [1.91, 1.26, -0.778], [0.669, -0.848, -1.599], [2.345, -1.234, 1.163], [1.93, -2.913, -1.658], [3.076, -3.308, -0.275], [-0.572, -2.19, 0.235], [-2.079, -0.763, 1.425]],
 "forces": [[-0.027, -0.002, 0.026], [0.005, -0.002, -0.002], [-0.004, 0.003, -0.011], [0.021, 0.004, -0.045], [-0.025, -0.007, 0.011], [-0.026, -0.01, -0.004], [0.055, 0.092, 0.211], [1.108, 0.375, 3.297], [0.02, -0.097, 0.124], [-0.168, 0.081, 0.178], [-0.035, -0.016, 0.007], [-0.003, 0.002, 0.007], [0.024, -0.005, -0.012], [0.001, 0.002, 0.004], [0.002, 0.002, 0.022], [0.001, 0.0, 0.002], [0.018, 0.002, -0.003], [0.037, -0.021, 0.015], [-1.016, -0.411, -3.813], [-0.006, -0.003, 0.001], [-0.006, 0.006, -0.005], [0.007, 0.004, 0.004], [0.018, 0.001, -0.014]]}

**O=C(CB(O)O)OCc1ccc(Cl)cc1**

{"atoms": ["O", "C", "C", "B", "O", "O", "O", "C", "C", "C", "C", "C", "Cl", "C", "C", "H", "H", "H", "H", "H", "H", "H", "H", "H", "H"],
 "positions": [[-0.661, -2.035, 0.459], [0.18, -1.638, -0.302], [0.484, -2.191, -1.657], [1.99, -2.64, -1.886], [3.047, -2.03, -1.289], [2.21, -3.661, -2.754], [1.008, -0.596, -0.004], [0.75, 0.061, 1.26], [-0.342, 1.079, 1.129], [-0.06, 2.34, 0.606], [-1.061, 3.289, 0.456], [-2.356, 2.965, 0.839], [-3.612, 4.143, 0.659], [-2.661, 1.718, 1.365], [-1.65, 0.776, 1.506], [-0.206, -3.005, -1.86], [0.289, -1.396, -2.383], [2.753, -1.318, -0.712], [3.146, -3.841, -2.862], [1.695, 0.535, 1.512], [0.503, -0.692, 2.004], [1.155, 2.633, 0.255], [-0.847, 4.267, 0.052], [-3.676, 1.49, 1.655], [-1.876, -0.205, 1.895]],
 "forces": [[-0.033, -0.012, 0.031], [0.043, 0.003, -0.037], [-0.005, 0.0, -0.002], [-0.01, 0.021, 0.022], [0.01, -0.008, -0.006], [-0.009, -0.018, -0.008], [-0.016, 0.003, 0.024], [0.043, -0.006, -0.007], [0.265, -0.009, -0.043], [3.416, 0.849, -0.987], [0.244, 0.098, -0.098], [-0.017, -0.046, 0.025], [0.013, 0.0, -0.002], [-0.016, -0.017, 0.007], [-0.006, 0.104, -0.039], [0.002, 0.005, -0.002], [0.001, 0.0, -0.002], [-0.003, 0.002, -0.003], [0.01, 0.004, 0.001], [-0.033, 0.005, -0.007], [-0.011, -0.012, -0.001], [-3.88, -0.947, 1.122], [-0.013, 0.005, 0.005], [-0.005, 0.0, 0.003], [0.01, -0.025, 0.006]]}

**CN(C)C[C@](N)(O)Cl**

{"atoms": ["C", "N", "C", "C", "C", "N", "O", "Cl", "H", "H", "H", "H", "H", "H", "H", "H", "H", "H", "H"],
 "positions": [[-2.011, 0.826, -0.506], [-0.847, 0.241, 0.144], [-1.139, -1.126, 0.564], [0.326, 0.322, -0.713], [1.6, 0.342, 0.143], [2.069, -0.965, 0.459], [1.4, 1.058, 1.297], [2.872, 1.251, -0.855], [-1.806, 1.861, -0.77], [-2.854, 0.803, 0.182], [-2.295, 0.279, -1.416], [-0.271, -1.553, 1.057], [-2.062, -1.113, 1.328], [-1.404, -1.76, -0.294], [0.282, 1.261, -1.259], [0.386, -0.498, -1.441], [2.422, -1.432, -0.365], [2.819, -0.893, 1.135], [0.429, 1.098, 1.382]],
 "forces": [[-0.01, 0.024, -0.015], [-0.123, -0.04, 0.072], [-1.786, 0.073, 1.519], [0.033, -0.03, -0.034], [0.005, 0.002, 0.037], [-0.015, 0.031, 0.017], [-0.025, -0.005, -0.018], [-0.007, -0.009, -0.001], [0.004, -0.004, -0.003], [0.01, -0.007, -0.003], [0.003, 0.005, 0.011], [-0.074, 0.009, 0.06], [2.048, -0.046, -1.699], [-0.089, 0.011, 0.058], [-0.009, -0.007, 0.011], [-0.001, 0.011, 0.006], [0.008, -0.015, -0.023], [-0.001, 0.0, 0.003], [0.03, -0.005, -0.002]]}

**O=C(O)C/C=C/C=C\C=C\c1ccc(Cl)cc1**

{"atoms": ["O", "C", "O", "C", "C", "C", "C", "C", "C", "C", "C", "C", "C", "C", "Cl", "C", "C", "H", "H", "H", "H", "H", "H", "H", "H", "H", "H", "H", "H", "H"],
 "positions": [[5.729, 0.353, 2.186], [5.351, 1.176, 1.398], [5.775, 2.457, 1.42], [4.394, 0.939, 0.258], [3.697, -0.376, 0.357], [2.372, -0.526, 0.219], [1.717, -1.815, 0.307], [0.393, -2.051, 0.17], [-0.626, -1.061, -0.095], [-1.929, -1.382, -0.218], [-3.033, -0.464, -0.483], [-4.32, -0.985, -0.65], [-5.41, -0.164, -0.909], [-5.213, 1.206, -1.001], [-6.558, 2.245, -1.321], [-3.945, 1.757, -0.837], [-2.87, 0.924, -0.581], [6.399, 2.522, 2.152], [5.175, 1.014, -0.929], [3.689, 1.767, 0.213], [4.317, -1.243, 0.554], [1.764, 0.353, 0.037], [2.364, -2.66, 0.505], [0.048, -3.073, 0.265], [-0.319, -0.028, -0.199], [-2.205, -2.428, -0.118], [-4.47, -2.054, -0.579], [-6.399, -0.576, -1.037], [-3.814, 2.826, -0.91], [-1.892, 1.366, -0.45]],
 "forces": [[-0.047, -0.055, 0.038], [0.218, 0.061, -0.433], [-0.045, 0.002, 0.009], [1.763, -0.068, -2.765], [0.31, 0.137, -0.194], [-0.076, 0.011, -0.011], [0.021, 0.045, 0.02], [-0.013, 0.031, 0.0], [-0.028, -0.005, -0.003], [0.038, -0.02, 0.009], [-0.036, 0.007, -0.017], [0.028, 0.013, -0.002], [-0.009, -0.007, 0.01], [0.033, 0.021, -0.005], [-0.002, 0.002, 0.0], [-0.056, 0.019, -0.01], [0.034, -0.027, 0.019], [0.002, 0.003, 0.031], [-2.298, -0.182, 3.589], [0.143, 0.03, -0.271], [0.005, 0.015, 0.011], [-0.002, 0.003, -0.02], [0.019, -0.016, 0.002], [-0.006, -0.006, -0.005], [0.007, -0.001, 0.003], [-0.002, 0.009, -0.001], [0.0, -0.011, 0.006], [0.002, -0.001, -0.002], [0.002, -0.009, 0.001], [-0.005, 0.001, -0.005]]}

**OC[C@H]1CCC=C[C@@H]1C1CC1**

{"atoms": ["O", "C", "C", "C", "C", "C", "C", "C", "C", "C", "C", "H", "H", "H", "H", "H", "H", "H", "H", "H", "H", "H", "H", "H", "H", "H", "H"],
 "positions": [[0.898, 0.365, -2.504], [0.145, -0.713, -1.961], [0.288, -0.846, -0.451], [1.707, -1.24, -0.048], [1.775, -1.6, 1.43], [1.057, -0.584, 2.268], [0.229, 0.329, 1.754], [-0.136, 0.421, 0.296], [-1.613, 0.71, 0.151], [-2.103, 2.111, 0.383], [-2.107, 1.532, -1.005], [1.829, 0.162, -2.4], [0.493, -1.845, -2.53], [-0.888, -0.508, -2.227], [-0.385, -1.658, -0.143], [2.054, -2.077, -0.659], [2.379, -0.396, -0.235], [1.333, -2.589, 1.592], [2.814, -1.678, 1.757], [1.232, -0.6, 3.337], [-0.242, 1.05, 2.413], [0.4, 1.269, -0.147], [-2.266, -0.084, 0.493], [-3.053, 2.245, 0.879], [-1.361, 2.862, 0.608], [-3.06, 1.278, -1.443], [-1.364, 1.895, -1.702]],
 "forces": [[-0.122, -0.333, 0.041], [1.032, -2.476, -1.406], [0.113, -0.288, -0.116], [0.01, 0.014, 0.012], [0.017, -0.021, -0.004], [-0.011, 0.015, 0.016], [0.031, -0.037, 0.029], [-0.031, 0.075, -0.041], [0.0, -0.018, 0.004], [-0.019, -0.019, 0.0], [-0.007, 0.001, -0.016], [-0.023, 0.006, 0.021], [-1.031, 3.158, 1.62], [0.049, -0.169, -0.122], [0.012, 0.018, -0.018], [-0.021, 0.016, 0.001], [-0.001, -0.003, 0.002], [0.002, 0.011, 0.007], [-0.019, 0.003, -0.009], [-0.003, 0.007, -0.016], [-0.006, 0.002, -0.014], [0.002, 0.006, 0.003], [0.008, 0.006, -0.001], [0.002, 0.007, 0.0], [0.018, 0.016, 0.006], [-0.001, 0.002, -0.005], [0.001, 0.003, 0.004]]}

**CC(C)(C)CBc1ccc(F)cc1**

{"atoms": ["C", "C", "C", "C", "C", "B", "C", "C", "C", "C", "F", "C", "C", "H", "H", "H", "H", "H", "H", "H", "H", "H", "H", "H", "H", "H", "H", "H", "H"],
 "positions": [[-0.601, 2.848, 0.561], [-0.913, 1.965, -0.645], [0.028, 2.318, -1.796], [-2.354, 2.216, -1.085], [-0.749, 0.486, -0.27], [0.658, -0.018, 0.205], [0.928, -1.499, 0.564], [-0.066, -2.491, 0.486], [0.196, -3.812, 0.814], [1.477, -4.142, 1.227], [1.74, -5.417, 1.544], [2.495, -3.21, 1.323], [2.206, -1.894, 0.989], [-0.719, 3.903, 0.308], [0.423, 2.698, 0.906], [-1.275, 2.623, 1.389], [-0.108, 3.467, -2.117], [1.07, 2.168, -1.514], [-0.182, 1.699, -2.671], [-2.503, 3.262, -1.362], [-3.051, 1.979, -0.279], [-2.61, 1.598, -1.946], [-1.063, -0.136, -1.12], [-1.47, 0.236, 0.522], [1.586, 0.731, 0.314], [-1.063, -2.221, 0.163], [-0.56, -4.581, 0.756], [3.477, -3.52, 1.648], [2.986, -1.148, 1.057]],
 "forces": [[0.015, -0.006, 0.026], [-0.031, 0.155, -0.045], [-0.297, 2.2, -0.577], [-0.014, 0.031, 0.012], [0.046, -0.024, -0.018], [0.0, -0.008, 0.006], [-0.027, -0.001, -0.007], [0.023, 0.03, 0.001], [-0.024, -0.049, 0.0], [0.023, 0.038, -0.005], [-0.003, -0.004, 0.001], [0.016, -0.044, 0.008], [-0.013, 0.011, -0.002], [-0.008, -0.008, -0.013], [-0.009, 0.004, -0.004], [0.003, -0.004, -0.001], [0.31, -2.5, 0.686], [-0.005, 0.098, -0.026], [-0.015, 0.09, -0.031], [0.016, -0.023, 0.004], [0.0, -0.012, 0.001], [0.001, -0.006, -0.011], [-0.002, -0.001, 0.0], [-0.004, 0.011, -0.006], [-0.005, -0.001, -0.003], [0.002, -0.002, 0.0], [0.011, 0.019, 0.004], [-0.019, 0.004, -0.001], [0.009, 0.003, -0.001]]}